Computed isomers of C7H15NO2 (isolated molecules, 298.15 K, machine-learned potential, ±1.9 kJ/mol)

| isomer | enthalpy above the lowest of these (kJ/mol) |
| --- | --- |
| CCN(C(=O)O)C(C)(C)C | 0 |
| CCC[C@H](C(=O)O)N(C)C | 70 |